Bonds broken and formed (computed, gas phase, 298.15 K, bond dissociation enthalpies in kcal/mol, machine-learned potential, ±0.4 kcal/mol)

N#CC=S + chloromethane (CCl) → acetonitrile (CC#N) + S=CCl: ΔH -9.4 kcal/mol
  broken: C-C in N#CC=S 108.8, C-Cl in chloromethane (CCl) 83.6
  formed: C-C in acetonitrile (CC#N) 122.3, C-Cl in S=CCl 79.5